Bond strengths of FC(F)(F)c1cc2cccc(Cl)c2[nH]1 (calculated, gas phase, 298.15 K, machine-learned potential, ±0.03 eV):

bond: radicals formed | bond dissociation enthalpy (eV)
N-H: FC(F)(F)C1=Cc2cccc(Cl)c2[N]1 + hydrogen atom ([H]) | 4.113
C-Cl: FC(F)(F)c1cc2ccc[c]c2[nH]1 + chlorine atom ([Cl]) | 4.246
C-H: FC(F)(F)c1cc2c[c]cc(Cl)c2[nH]1 + hydrogen atom ([H]) | 4.919
C-H: FC(F)(F)c1cc2[c]ccc(Cl)c2[nH]1 + hydrogen atom ([H]) | 4.947
C-H: FC(F)(F)c1cc2cc[c]c(Cl)c2[nH]1 + hydrogen atom ([H]) | 4.981
C-C: F[C](F)F + Clc1cccc2c[c][nH]c12 | 4.990
C-F: fluorine atom ([F]) + F[C](F)c1cc2cccc(Cl)c2[nH]1 | 5.097
C-H: FC(F)(F)c1[c]c2cccc(Cl)c2[nH]1 + hydrogen atom ([H]) | 5.243